Conformers (calculated, isolated molecules, atoms numbered as in the SMILES, hydrogens last, ±0.1 kcal/mol):

C=C[C@H](S/C=C\[SiH3])[C@@H]1CO1

conformer	shape	ΔE (kcal/mol)
1	C1-C2-C3-S4 115°; C2-C3-S4-C5 -56°; C3-S4-C5-C6 177°; C2-C3-C8-C9 149°	0.00
2	C1-C2-C3-S4 122°; C2-C3-S4-C5 165°; C3-S4-C5-C6 177°; C2-C3-C8-C9 -88°	0.51
3	C1-C2-C3-S4 -116°; C2-C3-S4-C5 175°; C3-S4-C5-C6 -176°; C2-C3-C8-C9 -90°	0.52
4	C1-C2-C3-S4 123°; C2-C3-S4-C5 168°; C3-S4-C5-C6 164°; C2-C3-C8-C9 -88°	0.55

C=C[C@H](S/C=C\[SiH3])c1ccc(C)cc1

conformer	shape	ΔE (kcal/mol)
1	C1-C2-C3-S4 126°; C2-C3-S4-C5 173°; C3-S4-C5-C6 -156°; C2-C3-C8-C9 -107°	0.00
2	C1-C2-C3-S4 -115°; C2-C3-S4-C5 61°; C3-S4-C5-C6 -178°; C2-C3-C8-C9 -119°	0.01
3	C1-C2-C3-S4 -110°; C2-C3-S4-C5 -173°; C3-S4-C5-C6 -154°; C2-C3-C8-C9 -118°	0.15
4	C1-C2-C3-S4 -110°; C2-C3-S4-C5 -171°; C3-S4-C5-C6 148°; C2-C3-C8-C9 -111°	0.29
5	C1-C2-C3-S4 -110°; C2-C3-S4-C5 -173°; C3-S4-C5-C6 177°; C2-C3-C8-C9 65°	0.47

C=C[C@H](S/C=C/[SiH3])c1ccc(N)cc1

conformer	shape	ΔE (kcal/mol)
1	C1-C2-C3-S4 -115°; C2-C3-S4-C5 60°; C3-S4-C5-C6 167°; C2-C3-C8-C9 -118°; C10-C11-N12-H26 -157°	0.00
2	C1-C2-C3-S4 -108°; C2-C3-S4-C5 -172°; C3-S4-C5-C6 -164°; C2-C3-C8-C9 62°; C10-C11-N12-H26 157°	0.42
3	C1-C2-C3-S4 -109°; C2-C3-S4-C5 -172°; C3-S4-C5-C6 -174°; C2-C3-C8-C9 65°; C10-C11-N12-H26 -157°	0.50
4	C1-C2-C3-S4 -109°; C2-C3-S4-C5 -171°; C3-S4-C5-C6 179°; C2-C3-C8-C9 65°; C10-C11-N12-H26 157°	0.50
5	C1-C2-C3-S4 7°; C2-C3-S4-C5 66°; C3-S4-C5-C6 -178°; C2-C3-C8-C9 -141°; C10-C11-N12-H26 157°	0.61

C=C[C@H](S/C=C\[SiH3])c1ccc(N)cc1

conformer	shape	ΔE (kcal/mol)
1	C1-C2-C3-S4 -113°; C2-C3-S4-C5 60°; C3-S4-C5-C6 151°; C2-C3-C8-C9 -118°; C10-C11-N12-H26 156°	0.00
2	C1-C2-C3-S4 -115°; C2-C3-S4-C5 60°; C3-S4-C5-C6 -166°; C2-C3-C8-C9 -119°; C10-C11-N12-H26 -156°	0.26
3	C1-C2-C3-S4 -109°; C2-C3-S4-C5 -175°; C3-S4-C5-C6 -152°; C2-C3-C8-C9 -115°; C10-C11-N12-H26 27°	0.34
4	C1-C2-C3-S4 127°; C2-C3-S4-C5 171°; C3-S4-C5-C6 -177°; C2-C3-C8-C9 -108°; C10-C11-N12-H26 26°	0.41
5	C1-C2-C3-S4 128°; C2-C3-S4-C5 172°; C3-S4-C5-C6 170°; C2-C3-C8-C9 -109°; C10-C11-N12-H26 156°	0.48